**Bonds broken and formed, calculated (isolated molecules, 298.15 K, bond dissociation enthalpies in kJ/mol, ±2 kJ/mol)**

C#CC1CN(F)CCO1 + N → C#CN + FN1CCOCC1
Broken: C-C in C#CC1CN(F)CCO1 499.8, N-H in N 448.6
Formed: C-N in C#CN 505.5, C-H in FN1CCOCC1 407.2
ΔH = 948.4 - 912.7 = 35.7 kJ/mol